## Calculated vibrations (gas phase, harmonic)

### COc1ccc(C[P@H]c2ccccc2)cc1, C14H15OP

Frequencies (harmonic, cm-1): 19, 36, 41, 76, 83, 107, 174, 228, 252, 260, 278, 341, 372, 396, 404, 422, 437, 489, 519, 551, 626, 643, 647, 701, 707, 719, 745, 752, 778, 823, 841, 852, 861, 873, 932, 945, 955, 972, 988, 1006, 1016, 1031, 1046, 1084, 1098, 1120, 1131, 1161, 1173, 1183, 1196, 1204, 1213, 1220, 1255, 1286, 1307, 1336, 1350, 1352, 1454, 1460, 1469, 1479, 1506, 1517, 1518, 1553, 1618, 1628, 1635, 1663, 2402, 3019, 3043, 3086, 3096, 3156, 3165, 3166, 3172, 3176, 3185, 3194, 3202, 3205, 3218
Zero-point energy: 662 kJ/mol
Entropy at 298.15 K (vibrations below 60 cm^-1 counted as 60): 510.1 J/(mol K)
Rotational constants (GHz): 0.707, 0.354, 0.268

### CC(C)(C)C[C@](O)(Br)C#N, C7H12BrNO

Frequencies (harmonic, cm-1): 36, 110, 139, 145, 180, 216, 236, 273, 295, 310, 316, 329, 381, 396, 416, 425, 441, 479, 601, 719, 748, 819, 896, 944, 953, 962, 969, 1042, 1056, 1103, 1146, 1243, 1262, 1287, 1344, 1358, 1399, 1404, 1409, 1436, 1471, 1488, 1493, 1495, 1514, 1518, 1527, 2281, 3026, 3032, 3036, 3053, 3100, 3102, 3107, 3107, 3112, 3117, 3147, 3799
Zero-point energy: 477 kJ/mol
Entropy at 298.15 K (vibrations below 60 cm^-1 counted as 60): 447.4 J/(mol K)
Rotational constants (GHz): 1.487, 0.572, 0.508

### C=C(C)c1cccs1 (2-isopropenylthiophene), C7H8S

Frequencies (harmonic, cm-1): 45, 161, 196, 205, 352, 390, 459, 535, 546, 582, 675, 702, 734, 765, 844, 872, 904, 918, 938, 1025, 1062, 1070, 1092, 1116, 1244, 1311, 1394, 1418, 1444, 1472, 1489, 1500, 1567, 1674, 3032, 3094, 3134, 3153, 3212, 3226, 3244, 3255
Zero-point energy: 335 kJ/mol
Entropy at 298.15 K (vibrations below 60 cm^-1 counted as 60): 364.4 J/(mol K)
Rotational constants (GHz): 3.496, 1.416, 1.038